**Tautomers, computed (isolated molecules, 298.15 K, from a machine-learned potential, ±0.7 kcal/mol)**

tautomer A: tautomer B | ΔH (A to B) (kcal/mol) | ΔG (A to B) (kcal/mol)
N#CC=C(O)CCC(=O)OC(F)(F)F: N#CCC(=O)CCC(=O)OC(F)(F)F | -4.7 | -5.6
N#CCC(O)=CC=C(O)OC(F)(F)F: N#CCC(=O)CCC(=O)OC(F)(F)F | -30.2 | -30.1
N#CCC(O)=CCC(=O)OC(F)(F)F: N#CCC(=O)CCC(=O)OC(F)(F)F | -9.4 | -10.1
N#CC=C(O)CC=C(O)OC(F)(F)F: N#CCC(=O)CCC(=O)OC(F)(F)F | -26.3 | -26.9
N#Cc1ccc(C(O)=CC=C(O)C2CC2)cc1: N#Cc1ccc(C(=O)CCC(=O)C2CC2)cc1 | -18.5 | -19.0
N#Cc1ccc(C(O)=CCC(=O)C2CC2)cc1: N#Cc1ccc(C(=O)CCC(=O)C2CC2)cc1 | -7.8 | -8.3
N#Cc1ccc(C(=O)CC=C(O)C2CC2)cc1: N#Cc1ccc(C(=O)CCC(=O)C2CC2)cc1 | -13.1 | -13.6
N#Cc1ccc(C(O)=CCC(O)=C2CC2)cc1: N#Cc1ccc(C(=O)CCC(=O)C2CC2)cc1 | -31.8 | -31.9